# Geometry and vibrations of N[C@H]1CC[C@H](C2CC2)C1, C8H15N (calculated, isolated molecules, Å, at the energy minimum)

24
N[C@H]1CC[C@H](C2CC2)C1
N -2.2773 1.0275 1.2688
C -1.4753 -0.1820 1.4668
C -1.7412 -1.1492 0.3177
C -1.0080 -0.5200 -0.8730
C 0.1928 0.2488 -0.2645
C 1.5271 -0.2932 -0.6997
C 2.1531 0.1969 -1.9718
C 2.7412 0.5877 -0.6396
C -0.0032 0.1568 1.2636
H -3.2627 0.8112 1.3483
H -2.0686 1.7066 1.9894
H -1.6491 -0.6534 2.4401
H -2.8054 -1.3018 0.1339
H -1.3061 -2.1189 0.5680
H -0.6787 -1.2668 -1.5951
H -1.6685 0.1719 -1.3904
H 0.1395 1.2947 -0.5721
H 1.6873 -1.3400 -0.4648
H 1.6201 0.9567 -2.5247
H 2.7042 -0.5049 -2.5787
H 2.5941 1.6062 -0.3104
H 3.6862 0.1503 -0.3563
H 0.6070 -0.6562 1.6643
H 0.2914 1.0710 1.7801

Frequencies (harmonic, cm-1): 25, 84, 150, 204, 274, 280, 320, 389, 413, 455, 648, 682, 772, 806, 830, 838, 866, 892, 905, 920, 960, 964, 999, 1010, 1042, 1046, 1070, 1076, 1100, 1121, 1137, 1181, 1201, 1223, 1226, 1233, 1258, 1297, 1315, 1327, 1342, 1355, 1388, 1398, 1434, 1472, 1484, 1490, 1505, 1518, 1656, 2995, 3035, 3044, 3048, 3065, 3087, 3090, 3118, 3132, 3140, 3145, 3225, 3238, 3496, 3582
Zero-point energy: 6.015 eV
Entropy at 298.15 K (vibrations below 60 cm^-1 counted as 60): 389.1 J/(mol K)
Rotational constants (GHz): 3.635, 0.961, 0.877